Distorted molecules, calculated positions (bohr) and forces (hartree/bohr, ±0.00018). Atoms in the order of the SMILES, hydrogens last

# N[C@@H]1C(=O)OC[C@H]1OC(F)(F)F

Energy above the relaxed shape: 0.1236 hartree

18
positions, forces
N 2.967 1.453 -2.702 0.0016 -0.0961 0.0317
C 0.541 1.506 -1.781 0.0048 0.0022 0.0762
C 0.251 4.045 -0.408 -0.0516 -0.0250 -0.0280
O 0.692 6.062 -1.197 0.0485 0.0496 -0.0280
O -1.404 3.916 1.404 -0.0536 -0.0632 0.0494
C -2.278 1.105 1.778 0.2072 0.0616 0.1408
C 0.223 -0.287 0.578 -0.0576 0.0278 -0.0073
O -0.866 -2.636 -0.308 0.0593 -0.0025 -0.0041
C -0.369 -4.612 1.224 -0.0200 0.0428 0.0325
F -1.921 -4.377 3.164 -0.0020 0.0291 0.0677
F -1.265 -6.553 0.298 -0.0069 -0.0978 -0.0793
F 1.982 -5.025 2.064 -0.0058 0.0156 -0.0107
H 3.473 2.957 -3.335 0.0376 0.1199 -0.0425
H 3.154 0.254 -4.070 0.0074 -0.0329 -0.0275
H -1.051 1.372 -3.058 -0.0060 -0.0058 -0.0042
H -2.412 0.858 4.117 0.0043 0.0072 -0.0672
H -3.832 0.612 1.079 -0.1287 -0.0298 -0.0733
H 2.033 -0.375 1.842 -0.0385 -0.0028 -0.0263

# ClC/C=C\OCc1ccc(Cl)cc1

Energy above the relaxed shape: 0.1746 hartree

23
positions, forces
Cl 6.722 1.294 2.246 0.0043 0.0069 -0.0011
C 6.259 2.517 -0.832 -0.0465 0.0014 -0.0522
C 4.757 0.515 -2.386 0.0812 -0.0758 -0.0008
C 2.325 0.404 -2.995 0.0556 0.0202 0.0201
O 1.127 2.569 -2.284 -0.0748 -0.0334 -0.0128
C -1.522 1.722 -2.262 -0.0354 0.0581 -0.0672
C -2.233 -0.040 -0.204 0.0421 0.0888 0.0363
C -0.948 0.244 2.146 -0.0433 -0.0473 -0.0588
C -1.820 -1.382 3.977 0.2774 0.1867 0.0659
C -3.652 -2.636 3.751 -0.2360 -0.1625 -0.0032
Cl -4.636 -4.294 6.259 -0.0142 -0.0340 0.0401
C -5.241 -2.695 1.742 -0.0341 0.0067 -0.0544
C -4.568 -1.009 -0.195 -0.0663 -0.0925 -0.0787
H 8.003 2.756 -1.971 -0.0050 0.0041 0.0222
H 5.018 4.290 -0.893 0.0263 -0.0224 0.0120
H 6.140 -1.391 -2.828 -0.0450 0.0559 0.0098
H 1.415 -1.239 -3.813 -0.0034 0.0090 -0.0019
H -2.039 0.711 -4.174 0.0158 0.0191 0.0301
H -2.775 3.692 -2.515 0.0308 -0.0529 0.0200
H 0.766 1.126 2.165 0.0407 0.0261 0.0080
H -0.658 -1.286 5.720 -0.0144 -0.0084 -0.0087
H -6.870 -4.043 1.541 0.0195 0.0215 0.0078
H -5.587 -1.474 -2.365 0.0251 0.0246 0.0677

# CC(=O)N/C=N/C[C@@H]1CO1

Energy above the relaxed shape: 0.1637 hartree

20
positions, forces
C 1.089 -2.380 -7.162 0.0880 0.2167 -0.1092
C 1.517 -0.472 -5.032 -0.0566 -0.0668 -0.0224
O 3.039 1.126 -4.753 0.0438 0.0323 -0.0050
N -0.416 -0.837 -3.373 0.0719 0.0773 0.0614
C 0.006 0.605 -1.004 -0.3119 -0.2482 -0.0135
N -2.068 0.259 0.519 0.0735 0.0139 -0.0361
C -1.942 1.704 2.816 0.0255 -0.0042 0.0340
C -1.212 0.076 5.044 0.0101 0.0140 0.0479
C 0.343 1.063 7.439 0.0164 0.0904 -0.1738
O 1.324 -0.537 5.387 0.0092 -0.0044 0.0202
H 0.834 -4.047 -6.770 -0.0333 -0.1748 0.0477
H -0.297 -1.484 -8.451 -0.0059 -0.0127 0.0133
H 2.815 -2.178 -8.578 -0.0274 -0.0113 0.0337
H -1.691 -2.133 -3.619 -0.0246 -0.0212 0.0083
H 1.033 1.891 -0.835 0.1776 0.1936 0.0182
H -3.742 2.530 3.393 0.0017 0.0063 -0.0120
H -0.296 2.958 2.970 -0.0098 0.0174 -0.0151
H -2.477 -1.409 5.534 -0.0093 -0.0142 0.0007
H 0.019 0.459 9.146 -0.0117 -0.0434 0.0887
H 1.208 3.218 7.170 -0.0271 -0.0607 0.0131